## Conformers, computed (gas phase, atoms numbered as in the SMILES, hydrogens last, ±0.1 kcal/mol)

### C#C[C@H](O)CC

conformer: shape | ΔE (kcal/mol)
- 1: C2-C3-O4-H9 46°; C2-C3-C5-C6 -64° | 0.00
- 2: C2-C3-O4-H9 49°; C2-C3-C5-C6 -177° | 0.10
- 3: C2-C3-O4-H9 47°; C2-C3-C5-C6 60° | 0.15
- 4: C2-C3-O4-H9 180°; C2-C3-C5-C6 -63° | 1.74
- 5: C2-C3-O4-H9 172°; C2-C3-C5-C6 -177° | 1.88

### C#C[C@H]1CCO[C@H](C#C)[C@H]1C(F)F

- 1: C7-C10-C11-F12 54°; C2 on C3 axial; C8 on C7 equatorial; C11 on C10 equatorial | 0.00
- 2: C7-C10-C11-F12 -86°; C2 on C3 axial; C8 on C7 equatorial; C11 on C10 equatorial | 1.94
- 3: C7-C10-C11-F12 -175° | 4.07
- 4: C7-C10-C11-F12 58° | 4.26
- 5: C7-C10-C11-F12 -179° | 5.32

### C#C[C@H]1CCO[C@H](C#C)[C@@H]1C(F)F

- 1: C7-C10-C11-F12 48°; C2 on C3 equatorial; C8 on C7 axial; C11 on C10 equatorial | 0.00
- 2: C7-C10-C11-F12 -156°; C2 on C3 axial; C8 on C7 equatorial; C11 on C10 axial | 1.20
- 3: C7-C10-C11-F12 -91°; C2 on C3 equatorial; C8 on C7 axial; C11 on C10 equatorial | 1.95
- 4: C7-C10-C11-F12 71°; C2 on C3 axial; C8 on C7 equatorial; C11 on C10 axial | 4.93
- 5: C7-C10-C11-F12 59° | 5.54

### C#C[C@H]1CCO[C@@H](C#C)[C@@H]1C(F)F

- 1: C7-C10-C11-F12 174°; C2 on C3 equatorial; C8 on C7 equatorial; C11 on C10 equatorial | 0.00
- 2: C7-C10-C11-F12 -56° | 1.97
- 3: C7-C10-C11-F12 -62° | 2.42
- 4: C7-C10-C11-F12 65° | 3.13
- 5: C7-C10-C11-F12 -67° | 3.54